# Electron affinities of radicals, computed (isolated molecules, 298.15 K, from a machine-learned potential, ±0.02 eV)

{"radical": "CN(C[S])C(=O)CBr", "anion": "CN(C[S-])C(=O)CBr", "electron_affinity_ev": 2.822}